## Reaction enthalpies from bond strengths, computed (isolated molecules, 298.15 K, bond dissociation enthalpies in kcal/mol, from a machine-learned potential, ±0.5 kcal/mol)

CSC(C)(C)CO + chlorine (ClCl) -> CSC(C)(C)Cl + OCCl; broken C-C in CSC(C)(C)CO 81.7, Cl-Cl in chlorine (ClCl) 57.8; formed C-Cl in CSC(C)(C)Cl 78.8, C-Cl in OCCl 83.2; ΔH 139.5 - 162.0 = -22.5 kcal/mol